**Calculated conformers (isolated molecules, atoms numbered as in the SMILES, hydrogens last, from a machine-learned potential, ±0.4 kJ/mol)**

**C=C(/C=C/C(C)C)C1CC1**

conformer: shape, ΔE (kJ/mol)
1: C1-C2-C3-C4 178°; C3-C4-C5-C6 -118°; C1-C2-C8-C9 -26°, 0.00
2: C1-C2-C3-C4 -40°; C3-C4-C5-C6 -121°; C1-C2-C8-C9 -22°, 11.20
3: C1-C2-C3-C4 -40°; C3-C4-C5-C6 0°; C1-C2-C8-C9 -23°, 12.42
4: C1-C2-C3-C4 35°; C3-C4-C5-C6 1°; C1-C2-C8-C9 -26°, 14.25

**CCOc1c[nH]cc1/C(F)=C/c1cnc(OC(F)(F)F)nc1C=O**

1: C1-C2-O3-C4 -180°; C2-O3-C4-C5 -3°; C7-C8-C9-F10 -1°; C9-C11-C12-C13 -14°; N14-C15-O16-C17 178°, 0.00
2: C1-C2-O3-C4 -179°; C2-O3-C4-C5 -2°; C7-C8-C9-F10 -1°; C9-C11-C12-C13 -11°; N14-C15-O16-C17 0°, 0.72
3: C1-C2-O3-C4 -78°; C2-O3-C4-C5 -8°; C7-C8-C9-F10 -1°; C9-C11-C12-C13 -20°; N14-C15-O16-C17 -179°, 6.79
4: C1-C2-O3-C4 173°; C2-O3-C4-C5 -90°; C7-C8-C9-F10 4°; C9-C11-C12-C13 -30°; N14-C15-O16-C17 0°, 8.19

**CCOc1c[nH]cc1/C(F)=C\c1cnc(OC(F)(F)F)nc1C=O**

1: C1-C2-O3-C4 -81°; C2-O3-C4-C5 2°; C7-C8-C9-F10 -31°; C9-C11-C12-C13 -45°; N14-C15-O16-C17 178°, 0.00
2: C1-C2-O3-C4 -176°; C2-O3-C4-C5 4°; C7-C8-C9-F10 39°; C9-C11-C12-C13 -132°; N14-C15-O16-C17 172°, 1.64
3: C1-C2-O3-C4 178°; C2-O3-C4-C5 -7°; C7-C8-C9-F10 -39°; C9-C11-C12-C13 134°; N14-C15-O16-C17 -172°, 2.31
4: C1-C2-O3-C4 177°; C2-O3-C4-C5 -3°; C7-C8-C9-F10 -40°; C9-C11-C12-C13 133°; N14-C15-O16-C17 0°, 3.09
5: C1-C2-O3-C4 -71°; C2-O3-C4-C5 113°; C7-C8-C9-F10 -33°; C9-C11-C12-C13 -46°; N14-C15-O16-C17 4°, 3.67